# Electron affinities of radicals, calculated (gas phase, 298.15 K, ±0.5 kcal/mol)

radical,anion,electron affinity (kcal/mol)
O=C1OC(S)C[C]1CO,O=C1OC(S)C[C-]1CO,52.1
[O]CC1CC(S)OC1=O,O=C1OC(S)CC1C[O-],61.0
O=C1OC([S])CC1CO,O=C1OC([S-])CC1CO,69.2